## Conformers, computed (isolated molecules, atoms numbered as in the SMILES, hydrogens last, machine-learned potential, ±0.1 kcal/mol)

### CC(=O)OCN(C)C(=O)CN

| conformer | shape | energy above the lowest (kcal/mol) |
| --- | --- | --- |
| 1 | C1-C2-O4-C5 179°; C2-O4-C5-N6 -89°; O4-C5-N6-C7 89°; C5-N6-C8-O9 170°; N6-C8-C10-N11 179° | 0.00 |
| 2 | C1-C2-O4-C5 -180°; C2-O4-C5-N6 -85°; O4-C5-N6-C7 90°; C5-N6-C8-O9 -3°; N6-C8-C10-N11 -179° | 0.49 |
| 3 | C1-C2-O4-C5 180°; C2-O4-C5-N6 175°; O4-C5-N6-C7 -78°; C5-N6-C8-O9 -167°; N6-C8-C10-N11 178° | 0.64 |
| 4 | C1-C2-O4-C5 -178°; C2-O4-C5-N6 -179°; O4-C5-N6-C7 -75°; C5-N6-C8-O9 -166°; N6-C8-C10-N11 176° | 0.66 |
| 5 | C1-C2-O4-C5 176°; C2-O4-C5-N6 176°; O4-C5-N6-C7 -72°; C5-N6-C8-O9 8°; N6-C8-C10-N11 -178° | 1.42 |

### CC(=O)OCN(C)C(=O)CO

| conformer | shape | energy above the lowest (kcal/mol) |
| --- | --- | --- |
| 1 | C1-C2-O4-C5 180°; C2-O4-C5-N6 84°; O4-C5-N6-C7 -90°; C5-N6-C8-O9 4°; N6-C8-C10-O11 178°; hydrogen bond O11-H···O9 1.96 Å | 0.00 |
| 2 | C1-C2-O4-C5 -179°; C2-O4-C5-N6 -179°; O4-C5-N6-C7 78°; C5-N6-C8-O9 170°; N6-C8-C10-O11 180°; hydrogen bond O11-H···O9 1.96 Å | 0.42 |
| 3 | C1-C2-O4-C5 -177°; C2-O4-C5-N6 -180°; O4-C5-N6-C7 73°; C5-N6-C8-O9 -8°; N6-C8-C10-O11 178°; hydrogen bond O11-H···O9 1.96 Å | 1.03 |
| 4 | C1-C2-O4-C5 179°; C2-O4-C5-N6 178°; O4-C5-N6-C7 -72°; C5-N6-C8-O9 8°; N6-C8-C10-O11 -178°; hydrogen bond O11-H···O9 1.96 Å | 1.04 |

### CC(=O)OCN(C)C(=O)CS(C)(=O)=O

| conformer | shape | energy above the lowest (kcal/mol) |
| --- | --- | --- |
| 1 | C1-C2-O4-C5 -175°; C2-O4-C5-N6 74°; O4-C5-N6-C7 -116°; C5-N6-C8-O9 173°; N6-C8-C10-S11 -106° | 0.00 |
| 2 | C1-C2-O4-C5 -170°; C2-O4-C5-N6 79°; O4-C5-N6-C7 56°; C5-N6-C8-O9 -19°; N6-C8-C10-S11 -88° | 0.70 |
| 3 | C1-C2-O4-C5 180°; C2-O4-C5-N6 166°; O4-C5-N6-C7 -91°; C5-N6-C8-O9 178°; N6-C8-C10-S11 94° | 1.81 |
| 4 | C1-C2-O4-C5 176°; C2-O4-C5-N6 -85°; O4-C5-N6-C7 -61°; C5-N6-C8-O9 -166°; N6-C8-C10-S11 71° | 2.02 |
| 5 | C1-C2-O4-C5 -178°; C2-O4-C5-N6 -179°; O4-C5-N6-C7 76°; C5-N6-C8-O9 -3°; N6-C8-C10-S11 -94° | 2.72 |

### CC(=O)OCN(C)C(=O)C[N+](=O)[O-]

| conformer | shape | energy above the lowest (kcal/mol) |
| --- | --- | --- |
| 1 | C1-C2-O4-C5 177°; C2-O4-C5-N6 -83°; O4-C5-N6-C7 -70°; C5-N6-C8-O9 169°; N6-C8-C10-N11 89° | 0.00 |
| 2 | C1-C2-O4-C5 177°; C2-O4-C5-N6 -89°; O4-C5-N6-C7 -61°; C5-N6-C8-O9 -170°; N6-C8-C10-N11 175° | 1.63 |
| 3 | C1-C2-O4-C5 -172°; C2-O4-C5-N6 174°; O4-C5-N6-C7 80°; C5-N6-C8-O9 173°; N6-C8-C10-N11 68° | 1.84 |
| 4 | C1-C2-O4-C5 -178°; C2-O4-C5-N6 85°; O4-C5-N6-C7 -95°; C5-N6-C8-O9 -171°; N6-C8-C10-N11 -176° | 2.00 |

### CC(=O)OCN(C)C(=O)C[Si](C)(C)C

| conformer | shape | energy above the lowest (kcal/mol) |
| --- | --- | --- |
| 1 | C1-C2-O4-C5 179°; C2-O4-C5-N6 -176°; O4-C5-N6-C7 -76°; C5-N6-C8-O9 -168°; N6-C8-C10-Si11 87° | 0.00 |
| 2 | C1-C2-O4-C5 -179°; C2-O4-C5-N6 88°; O4-C5-N6-C7 -91°; C5-N6-C8-O9 -173°; N6-C8-C10-Si11 -174° | 0.44 |
| 3 | C1-C2-O4-C5 178°; C2-O4-C5-N6 180°; O4-C5-N6-C7 -72°; C5-N6-C8-O9 9°; N6-C8-C10-Si11 -94° | 0.98 |
| 4 | C1-C2-O4-C5 -177°; C2-O4-C5-N6 -180°; O4-C5-N6-C7 77°; C5-N6-C8-O9 -7°; N6-C8-C10-Si11 -99° | 1.00 |
| 5 | C1-C2-O4-C5 -180°; C2-O4-C5-N6 178°; O4-C5-N6-C7 -79°; C5-N6-C8-O9 -169°; N6-C8-C10-Si11 -178° | 1.08 |

### CC(=O)OCN(C)C(=O)Cc1ccc(C)cc1

| conformer | shape | energy above the lowest (kcal/mol) |
| --- | --- | --- |
| 1 | C1-C2-O4-C5 175°; C2-O4-C5-N6 -167°; O4-C5-N6-C7 -71°; C5-N6-C8-O9 -164°; N6-C8-C10-C11 -80° | 0.00 |
| 2 | C1-C2-O4-C5 175°; C2-O4-C5-N6 -166°; O4-C5-N6-C7 -71°; C5-N6-C8-O9 -164°; N6-C8-C10-C11 -81° | 0.00 |
| 3 | C1-C2-O4-C5 178°; C2-O4-C5-N6 -83°; O4-C5-N6-C7 99°; C5-N6-C8-O9 179°; N6-C8-C10-C11 -80° | 0.97 |
| 4 | C1-C2-O4-C5 -179°; C2-O4-C5-N6 -86°; O4-C5-N6-C7 88°; C5-N6-C8-O9 -7°; N6-C8-C10-C11 -71° | 1.70 |
| 5 | C1-C2-O4-C5 -179°; C2-O4-C5-N6 176°; O4-C5-N6-C7 80°; C5-N6-C8-O9 171°; N6-C8-C10-C11 -73° | 1.81 |